Proton affinities (computed, gas phase, 298.15 K, ±0.03 eV)

CC(=O)NC1CCCC(C(C)=O)N1:

ion formed: atom | proton affinity (eV)
CC(=O)NC1CCCC(C(C)=O)[NH2+]1: N | 10.142
CC(=O)C1CCCC(NC(C)=[OH+])N1: O | 9.805

COc1ccc(CN(C)C(=O)CS)cc1:

COc1ccc(CN(C)C(=[OH+])CS)cc1: O | 9.684
COc1ccc(CN(C)C(=O)C[SH2+])cc1: S | 8.632
C[OH+]c1ccc(CN(C)C(=O)CS)cc1: O | 8.210